Calculated hydrogenation of the C=O bond with [H][H] by substituent (gas phase, 298.15 K, ±0.7 kcal/mol)

| substituent | molecule | product | reaction enthalpy (kcal/mol) |
| --- | --- | --- | --- |
| tert-butyl | CC(C)(C)CC(=O)CP(=O)(O)O | CC(C)(C)CC(O)CP(=O)(O)O | -13.5 |
| H | CC(=O)CP(=O)(O)O | CC(O)CP(=O)(O)O | -14.6 |
| trifluoromethyl | O=C(CC(F)(F)F)CP(=O)(O)O | O=P(O)(O)CC(O)CC(F)(F)F | -17.2 |
| phenyl | O=C(Cc1ccccc1)CP(=O)(O)O | O=P(O)(O)CC(O)Cc1ccccc1 | -16.5 |
| methylthio | CSCC(=O)CP(=O)(O)O | CSCC(O)CP(=O)(O)O | -16.5 |
| acetamido | CC(=O)NCC(=O)CP(=O)(O)O | CC(=O)NCC(O)CP(=O)(O)O | -17.9 |
| isopropyl | CC(C)CC(=O)CP(=O)(O)O | CC(C)CC(O)CP(=O)(O)O | -13.6 |